Calculated forces (±0.009 eV/Å), one bond to hydrogen stretched or pressed. Atoms in the order of the SMILES, hydrogens last

molecule,bond,relaxed length (Å),length (Å),"force on H, away from its neighbour (eV/Å)",energy above the relaxed shape (eV)
C=C[C@@H](S/C=C/C(C)(C)C)[S@](C)=O,C5–H18,1.080,0.951,6.743,0.385
CC(C)CSC(=O)CCF,C8–H20,1.089,1.002,3.744,0.150
Fc1ccc(-c2ccc(C3CC3)cc2)cc1,C3–H17,1.080,0.951,6.751,0.386